Conformers of CCC(=O)N(C)CC(=O)O (computed, gas phase, atoms numbered as in the SMILES, hydrogens last, ±0.1 kcal/mol)

conformer: shape | energy above the lowest (kcal/mol)
- 1: C1-C2-C3-O4 6°; C2-C3-N5-C6 -12°; C3-N5-C7-C8 80°; N5-C7-C8-O9 114°; C7-C8-O10-H21 1°; hydrogen bond O10-H···O4 1.76 Å | 0.00
- 2: C1-C2-C3-O4 2°; C2-C3-N5-C6 -16°; C3-N5-C7-C8 78°; N5-C7-C8-O9 5°; C7-C8-O10-H21 -180° | 0.21
- 3: C1-C2-C3-O4 -88°; C2-C3-N5-C6 -10°; C3-N5-C7-C8 81°; N5-C7-C8-O9 114°; C7-C8-O10-H21 1°; hydrogen bond O10-H···O4 1.75 Å | 0.41
- 4: C1-C2-C3-O4 104°; C2-C3-N5-C6 -12°; C3-N5-C7-C8 81°; N5-C7-C8-O9 114°; C7-C8-O10-H21 1°; hydrogen bond O10-H···O4 1.76 Å | 0.78
- 5: C1-C2-C3-O4 -93°; C2-C3-N5-C6 -15°; C3-N5-C7-C8 77°; N5-C7-C8-O9 7°; C7-C8-O10-H21 180° | 1.05